## Conformers of C#C[C@H]1O[C@@H]1[S@](C)=O, computed (isolated molecules, atoms numbered as in the SMILES, hydrogens last, ±0.4 kJ/mol)

{"conformer": "1", "shape": "O4-C5-S6-C7 58°", "energy_above_the_lowest_kj_per_mol": 0.0}
{"conformer": "2", "shape": "O4-C5-S6-C7 -160°", "energy_above_the_lowest_kj_per_mol": 10.1}